Reaction enthalpies from bond strengths, computed (gas phase, 298.15 K, bond dissociation enthalpies in kcal/mol, ±0.6 kcal/mol):

CC(=O)c1cccc(CN)n1 + N → CC(N)=O + NCc1ccccn1; broken C-C in CC(=O)c1cccc(CN)n1 93.6, N-H in N 107.2; formed C-N in CC(N)=O 98.0, C-H in NCc1ccccn1 106.8; ΔH 200.8 - 204.8 = -4.0 kcal/mol

CC(=O)c1cccc(CO)n1 + OO → CO + O=C(O)c1cccc(CO)n1; broken C-C in CC(=O)c1cccc(CO)n1 88.5, O-O in OO 50.1; formed C-O in CO 91.8, C-O in O=C(O)c1cccc(CO)n1 111.3; ΔH 138.6 - 203.1 = -64.5 kcal/mol

CC(=O)c1cccc(S(C)(=O)=O)n1 + OO → CO + CS(=O)(=O)c1cccc(C(=O)O)n1; broken C-C in CC(=O)c1cccc(S(C)(=O)=O)n1 89.3, O-O in OO 50.1; formed C-O in CO 91.8, C-O in CS(=O)(=O)c1cccc(C(=O)O)n1 111.9; ΔH 139.4 - 203.7 = -64.3 kcal/mol